Enthalpies of homolysis, computed (gas phase, 298.15 K, ±2 kJ/mol)

CN(C)C1C=CCC1:

{"bond": "C-H", "radicals_formed": "CN(C)C1[C]=CCC1 + [H]", "enthalpy_of_homolysis_kj_per_mol": 474}
{"bond": "C-H", "radicals_formed": "CN(C)C1C=[C]CC1 + [H]", "enthalpy_of_homolysis_kj_per_mol": 472}
{"bond": "C-H", "radicals_formed": "CN(C)C1[CH]CC=C1 + [H]", "enthalpy_of_homolysis_kj_per_mol": 407}
{"bond": "C-H", "radicals_formed": "[CH2]N(C)C1C=CCC1 + [H]", "enthalpy_of_homolysis_kj_per_mol": 383}
{"bond": "C-H", "radicals_formed": "CN(C)C1C=C[CH]C1 + [H]", "enthalpy_of_homolysis_kj_per_mol": 354}
{"bond": "C-H", "radicals_formed": "CN(C)[C]1C=CCC1 + [H]", "enthalpy_of_homolysis_kj_per_mol": 328}
{"bond": "C-N", "radicals_formed": "[CH3] + C[N]C1C=CCC1", "enthalpy_of_homolysis_kj_per_mol": 327}
{"bond": "C-N", "radicals_formed": "C[N]C + [CH]1C=CCC1", "enthalpy_of_homolysis_kj_per_mol": 267}

c1cc2ccc3c(c2nn1)CSCS3:

{"bond": "C-H", "radicals_formed": "[c]1cc2c(c3nnccc13)CSCS2 + [H]", "enthalpy_of_homolysis_kj_per_mol": 475}
{"bond": "C-H", "radicals_formed": "[c]1cc2ccnnc2c2c1SCSC2 + [H]", "enthalpy_of_homolysis_kj_per_mol": 474}
{"bond": "C-H", "radicals_formed": "[c]1cnnc2c3c(ccc12)SCSC3 + [H]", "enthalpy_of_homolysis_kj_per_mol": 467}
{"bond": "C-H", "radicals_formed": "[c]1cc2ccc3c(c2nn1)CSCS3 + [H]", "enthalpy_of_homolysis_kj_per_mol": 463}
{"bond": "C-H", "radicals_formed": "[CH]1SCc2c(ccc3ccnnc23)S1 + [H]", "enthalpy_of_homolysis_kj_per_mol": 361}
{"bond": "C-H", "radicals_formed": "[CH]1SCSc2ccc3ccnnc3c21 + [H]", "enthalpy_of_homolysis_kj_per_mol": 326}

CSc1ccc(S)[nH]1:

{"bond": "C-H", "radicals_formed": "CSc1[c]cc(S)[nH]1 + [H]", "enthalpy_of_homolysis_kj_per_mol": 500}
{"bond": "C-H", "radicals_formed": "CSc1c[c]c(S)[nH]1 + [H]", "enthalpy_of_homolysis_kj_per_mol": 494}
{"bond": "C-H", "radicals_formed": "[CH2]Sc1ccc(S)[nH]1 + [H]", "enthalpy_of_homolysis_kj_per_mol": 391}
{"bond": "C-S", "radicals_formed": "CSc1cc[c][nH]1 + [SH]", "enthalpy_of_homolysis_kj_per_mol": 390}
{"bond": "C-S", "radicals_formed": "C[S] + Sc1cc[c][nH]1", "enthalpy_of_homolysis_kj_per_mol": 385}
{"bond": "N-H", "radicals_formed": "CSC1=CC=C(S)[N]1 + [H]", "enthalpy_of_homolysis_kj_per_mol": 336}
{"bond": "S-H", "radicals_formed": "CSc1ccc([S])[nH]1 + [H]", "enthalpy_of_homolysis_kj_per_mol": 288}
{"bond": "C-S", "radicals_formed": "[CH3] + [S]c1ccc(S)[nH]1", "enthalpy_of_homolysis_kj_per_mol": 239}

CN(C)Cc1cccc(C(=O)O)c1:

{"bond": "C-H", "radicals_formed": "CN(C)Cc1cc[c]c(C(=O)O)c1 + [H]", "enthalpy_of_homolysis_kj_per_mol": 477}
{"bond": "C-H", "radicals_formed": "CN(C)Cc1[c]c(C(=O)O)ccc1 + [H]", "enthalpy_of_homolysis_kj_per_mol": 476}
{"bond": "C-H", "radicals_formed": "CN(C)Cc1[c]ccc(C(=O)O)c1 + [H]", "enthalpy_of_homolysis_kj_per_mol": 473}
{"bond": "C-H", "radicals_formed": "CN(C)Cc1c[c]cc(C(=O)O)c1 + [H]", "enthalpy_of_homolysis_kj_per_mol": 472}
{"bond": "C-O", "radicals_formed": "CN(C)Cc1cccc([C]=O)c1 + [OH]", "enthalpy_of_homolysis_kj_per_mol": 458}
{"bond": "O-H", "radicals_formed": "CN(C)Cc1cccc(C([O])=O)c1 + [H]", "enthalpy_of_homolysis_kj_per_mol": 457}
{"bond": "C-C", "radicals_formed": "CN(C)Cc1c[c]ccc1 + O=[C]O", "enthalpy_of_homolysis_kj_per_mol": 447}
{"bond": "C-C", "radicals_formed": "[CH2]N(C)C + O=C(O)c1c[c]ccc1", "enthalpy_of_homolysis_kj_per_mol": 400}
{"bond": "C-H", "radicals_formed": "[CH2]N(C)Cc1cccc(C(=O)O)c1 + [H]", "enthalpy_of_homolysis_kj_per_mol": 388}
{"bond": "C-H", "radicals_formed": "CN(C)[CH]c1cccc(C(=O)O)c1 + [H]", "enthalpy_of_homolysis_kj_per_mol": 352}
{"bond": "C-N", "radicals_formed": "[CH3] + C[N]Cc1cccc(C(=O)O)c1", "enthalpy_of_homolysis_kj_per_mol": 332}
{"bond": "C-N", "radicals_formed": "C[N]C + [CH2]c1cccc(C(=O)O)c1", "enthalpy_of_homolysis_kj_per_mol": 286}

CC(=O)Nc1cccc(-c2ccc(C#N)cc2)c1:

{"bond": "C-C", "radicals_formed": "CC(=O)Nc1cccc(-c2cc[c]cc2)c1 + [C]#N", "enthalpy_of_homolysis_kj_per_mol": 562}
{"bond": "C-C", "radicals_formed": "CC(=O)Nc1c[c]ccc1 + N#Cc1cc[c]cc1", "enthalpy_of_homolysis_kj_per_mol": 498}
{"bond": "C-H", "radicals_formed": "CC(=O)Nc1cccc(-c2c[c]c(C#N)cc2)c1 + [H]", "enthalpy_of_homolysis_kj_per_mol": 479}
{"bond": "C-H", "radicals_formed": "CC(=O)Nc1cccc(-c2[c]cc(C#N)cc2)c1 + [H]", "enthalpy_of_homolysis_kj_per_mol": 475}
{"bond": "C-H", "radicals_formed": "CC(=O)Nc1[c]ccc(-c2ccc(C#N)cc2)c1 + [H]", "enthalpy_of_homolysis_kj_per_mol": 474}
{"bond": "C-H", "radicals_formed": "CC(=O)Nc1cc[c]c(-c2ccc(C#N)cc2)c1 + [H]", "enthalpy_of_homolysis_kj_per_mol": 474}
{"bond": "C-H", "radicals_formed": "CC(=O)Nc1c[c]cc(-c2ccc(C#N)cc2)c1 + [H]", "enthalpy_of_homolysis_kj_per_mol": 473}
{"bond": "C-H", "radicals_formed": "CC(=O)Nc1[c]c(-c2ccc(C#N)cc2)ccc1 + [H]", "enthalpy_of_homolysis_kj_per_mol": 470}
{"bond": "C-N", "radicals_formed": "CC([NH])=O + N#Cc1ccc(-c2c[c]ccc2)cc1", "enthalpy_of_homolysis_kj_per_mol": 461}
{"bond": "C-H", "radicals_formed": "[CH2]C(=O)Nc1cccc(-c2ccc(C#N)cc2)c1 + [H]", "enthalpy_of_homolysis_kj_per_mol": 410}
{"bond": "N-H", "radicals_formed": "CC(=O)[N]c1cccc(-c2ccc(C#N)cc2)c1 + [H]", "enthalpy_of_homolysis_kj_per_mol": 406}
{"bond": "C-C", "radicals_formed": "[CH3] + N#Cc1ccc(-c2cccc(N[C]=O)c2)cc1", "enthalpy_of_homolysis_kj_per_mol": 370}
{"bond": "C-N", "radicals_formed": "C[C]=O + N#Cc1ccc(-c2cccc([NH])c2)cc1", "enthalpy_of_homolysis_kj_per_mol": 351}

CC(=O)c1cccc(OCBr)c1:

{"bond": "C-H", "radicals_formed": "CC(=O)c1cc[c]c(OCBr)c1 + [H]", "enthalpy_of_homolysis_kj_per_mol": 475}
{"bond": "C-H", "radicals_formed": "CC(=O)c1c[c]cc(OCBr)c1 + [H]", "enthalpy_of_homolysis_kj_per_mol": 473}
{"bond": "C-H", "radicals_formed": "CC(=O)c1[c]ccc(OCBr)c1 + [H]", "enthalpy_of_homolysis_kj_per_mol": 472}
{"bond": "C-H", "radicals_formed": "CC(=O)c1[c]c(OCBr)ccc1 + [H]", "enthalpy_of_homolysis_kj_per_mol": 469}
{"bond": "C-O", "radicals_formed": "CC(=O)c1c[c]ccc1 + [O]CBr", "enthalpy_of_homolysis_kj_per_mol": 420}
{"bond": "C-C", "radicals_formed": "C[C]=O + BrCOc1c[c]ccc1", "enthalpy_of_homolysis_kj_per_mol": 410}
{"bond": "C-H", "radicals_formed": "CC(=O)c1cccc(O[CH]Br)c1 + [H]", "enthalpy_of_homolysis_kj_per_mol": 409}
{"bond": "C-H", "radicals_formed": "[CH2]C(=O)c1cccc(OCBr)c1 + [H]", "enthalpy_of_homolysis_kj_per_mol": 405}
{"bond": "C-C", "radicals_formed": "[CH3] + O=[C]c1cccc(OCBr)c1", "enthalpy_of_homolysis_kj_per_mol": 357}
{"bond": "C-Br", "radicals_formed": "[CH2]Oc1cccc(C(C)=O)c1 + [Br]", "enthalpy_of_homolysis_kj_per_mol": 286}
{"bond": "C-O", "radicals_formed": "CC(=O)c1cccc([O])c1 + [CH2]Br", "enthalpy_of_homolysis_kj_per_mol": 280}

NC=CC=CBr:

{"bond": "C-C", "radicals_formed": "[CH]=CN + [CH]=CBr", "enthalpy_of_homolysis_kj_per_mol": 496}
{"bond": "C-H", "radicals_formed": "NC=CC=[C]Br + [H]", "enthalpy_of_homolysis_kj_per_mol": 460}
{"bond": "C-H", "radicals_formed": "N[C]=CC=CBr + [H]", "enthalpy_of_homolysis_kj_per_mol": 451}
{"bond": "C-H", "radicals_formed": "NC=[C]C=CBr + [H]", "enthalpy_of_homolysis_kj_per_mol": 440}
{"bond": "C-N", "radicals_formed": "[NH2] + [CH]=CC=CBr", "enthalpy_of_homolysis_kj_per_mol": 437}
{"bond": "C-H", "radicals_formed": "NC=C[C]=CBr + [H]", "enthalpy_of_homolysis_kj_per_mol": 409}
{"bond": "C-Br", "radicals_formed": "[CH]=CC=CN + [Br]", "enthalpy_of_homolysis_kj_per_mol": 345}
{"bond": "N-H", "radicals_formed": "[NH]C=CC=CBr + [H]", "enthalpy_of_homolysis_kj_per_mol": 344}

FC(F)(F)c1cc2ccc(Cl)cc2o1:

{"bond": "C-H", "radicals_formed": "FC(F)(F)c1[c]c2ccc(Cl)cc2o1 + [H]", "enthalpy_of_homolysis_kj_per_mol": 508}
{"bond": "C-H", "radicals_formed": "FC(F)(F)c1cc2ccc(Cl)[c]c2o1 + [H]", "enthalpy_of_homolysis_kj_per_mol": 491}
{"bond": "C-F", "radicals_formed": "[F] + F[C](F)c1cc2ccc(Cl)cc2o1", "enthalpy_of_homolysis_kj_per_mol": 488}
{"bond": "C-H", "radicals_formed": "FC(F)(F)c1cc2c[c]c(Cl)cc2o1 + [H]", "enthalpy_of_homolysis_kj_per_mol": 482}
{"bond": "C-C", "radicals_formed": "F[C](F)F + Clc1ccc2c[c]oc2c1", "enthalpy_of_homolysis_kj_per_mol": 479}
{"bond": "C-H", "radicals_formed": "FC(F)(F)c1cc2[c]cc(Cl)cc2o1 + [H]", "enthalpy_of_homolysis_kj_per_mol": 477}
{"bond": "C-Cl", "radicals_formed": "FC(F)(F)c1cc2cc[c]cc2o1 + [Cl]", "enthalpy_of_homolysis_kj_per_mol": 404}